Bond lengths and angles, computed (gas phase, atoms numbered as in the SMILES, hydrogens last)

Nc1cccc2sncc12

bond	length (Å)
N1-C2	1.391
C2:C3	1.385
C3:C4	1.403
C4:C5	1.381
C5:C6	1.399
C6:S7	1.722
S7:N8	1.663
N8:C9	1.308
C9:C10	1.430
C10:C2	1.412
C10:C6	1.404

angle	value (degrees)
N1-C2-C3	121.9
N1-C2-C10	120.3
C3-C2-C10	117.8
C2-C3-C4	121.2
C3-C4-C5	122.0
C4-C5-C6	116.9
C5-C6-S7	129.9
C5-C6-C10	122.0
S7-C6-C10	108.1
C6-S7-N8	95.2
S7-N8-C9	110.1
N8-C9-C10	116.6
C9-C10-C2	130.0
C9-C10-C6	109.9

C[C@@H](O)c1ccccc1N(C)[C@H]1COCC[C@H]1S(C)(=O)=O

bond	length (Å)
C1-C2	1.518
C2-O3	1.435
C2-C4	1.511
C4:C5	1.394
C5:C6	1.390
C6:C7	1.387
C7:C8	1.390
C8:C9	1.397
C9-N10	1.427
N10-C11	1.462
N10-C12	1.479
C12-C13	1.532
C13-O14	1.414
O14-C15	1.419
C15-C16	1.517
C16-C17	1.535
C17-S18	1.795
S18-C19	1.768
S18=O20	1.440
S18=O21	1.436
C9:C4	1.410
C17-C12	1.541

angle	value (degrees)
C1-C2-O3	110.2
C1-C2-C4	114.4
O3-C2-C4	111.5
C2-C4-C5	120.3
C2-C4-C9	120.7
C5-C4-C9	118.9
C4-C5-C6	121.8
C5-C6-C7	119.1
C6-C7-C8	120.0
C7-C8-C9	121.2
C8-C9-N10	121.3
C8-C9-C4	118.8
N10-C9-C4	119.9
C9-N10-C11	113.9

CC(=O)O[SiH2]CCl

bond	length (Å)
C1-C2	1.496
C2=O3	1.206
C2-O4	1.347
O4-Si5	1.685
Si5-C6	1.866
C6-Cl7	1.796

angle	value (degrees)
C1-C2-O3	125.6
C1-C2-O4	112.7
O3-C2-O4	121.7
C2-O4-Si5	118.2
O4-Si5-C6	112.0
Si5-C6-Cl7	105.5

COC[C@@H]1CC[C@@H](CCO)C1

bond	length (Å)
C1-O2	1.408
O2-C3	1.414
C3-C4	1.515
C4-C5	1.548
C5-C6	1.529
C6-C7	1.527
C7-C8	1.519
C8-C9	1.520
C9-O10	1.420
C7-C11	1.531
C11-C4	1.544

angle	value (degrees)
C1-O2-C3	111.5
O2-C3-C4	109.2
C3-C4-C5	112.5
C3-C4-C11	112.1
C5-C4-C11	105.4
C4-C5-C6	105.3
C5-C6-C7	103.2
C6-C7-C8	114.7
C6-C7-C11	102.0
C8-C7-C11	114.9
C7-C8-C9	113.2
C8-C9-O10	112.9
C7-C11-C4	105.2